Computed enthalpies of isomers (gas phase, 298.15 K):

**C7H8O3 (±0.5 kcal/mol)**

isomer: ΔH relative to the lowest isomer listed (kcal/mol)
CC#CC(=O)CCC(=O)O: 7.3
C=CC(=C=O)CCC(=O)O: 0.0
CC#CCC(=O)C=C(O)O: 12.6
COc1cocc1C(C)=O: 13.1
C=CC(=O)CC(=O)C(C)=O: 4.5

**C7H14BF2N3O3 (±0.3 kcal/mol)**

OB(O)ON[C@H]1C[C@@H]2CN[C@]2(C(F)F)CN1: 3.5
OB(O)ON[C@H]1C[C@H]2CN[C@@]2(C(F)F)CN1: 0.0

**C6H9N3O4S (±0.6 kcal/mol)**

CS(=O)(=O)[C@H]1CO[C@H](C(=O)N=[N+]=[N-])C1: 55.1
CNc1c(C(=O)O)c[nH]c1S(N)(=O)=O: 0.0
CCOCSCOC(=O)c1nnno1: 73.0

**C13H22 (±0.2 kcal/mol)**

C=CC[C@H](C=C)C[C@H](C=C)C(C)C: 0.0
C=CC[C@H](C=C)C[C@@H](C=C)C(C)C: 0.0

**C13H18N4O5S (±0.3 kcal/mol)**

CN(C)c1[nH]c2c(c1C(=O)OC(N)=O)[C@H](S)C[C@@](C)([N+](=O)[O-])C2: 0.0
CN(C)c1[nH]c2c(c1C(=O)OC(N)=O)[C@H](S)C[C@](C)([N+](=O)[O-])C2: 1.1

**C12H21NO (±0.2 kcal/mol)**

C#C[C@H]1C[C@H](C(C)(C)COCC)[C@H]1N: 0.8
C#C[C@H]1C[C@@H](C(C)(C)COCC)[C@H]1N: 3.6
C#C[C@H]1C[C@@H](C(C)(C)COCC)[C@@H]1N: 0.0
C#C[C@H]1C[C@H](C(C)(C)COCC)[C@@H]1N: 5.1

**C8H16O2 (±0.2 kcal/mol)**

CC(C)[C@H](CO)C[C@H]1CO1: 0.0
CC(C)[C@H](CO)C[C@@H]1CO1: 0.4

**C12H12 (±0.5 kcal/mol)**

C#C/C=C(\C)c1ccc(C)cc1: 53.2
C#Cc1ccc(C=C)cc1CC: 55.8
CCc1ccc2ccccc2c1: 0.0
C1=CC(c2ccccc2)C=CC1: 29.1